Reaction enthalpies from bond strengths, computed (gas phase, 298.15 K, bond dissociation enthalpies in kcal/mol, machine-learned potential, ±0.5 kcal/mol):

N#CN1CCCC1=O + ClCl (chlorine) → N#CN1CCC(Cl)C1=O + Cl (hydrogen chloride)
Broken: C-H in N#CN1CCCC1=O 94.7, Cl-Cl in ClCl (chlorine) 57.8
Formed: C-Cl in N#CN1CCC(Cl)C1=O 75.3, H-Cl in Cl (hydrogen chloride) 103.0
ΔH = 152.5 - 178.3 = -25.8 kcal/mol